## Deprotonation enthalpies, calculated (gas phase, 298.15 K, machine-learned potential, ±0.6 kcal/mol)

### N#Cc1ccc2ccc(CN)nc2c1

ion formed	atom	deprotonation enthalpy (kcal/mol)
N#Cc1ccc2ccc(C[NH-])nc2c1	N	374.6

### N#Cc1ccc2ccc(CO)nc2c1

ion formed	atom	deprotonation enthalpy (kcal/mol)
N#Cc1ccc2ccc(C[O-])nc2c1	O	360.4

### N#Cc1ccc2ccc(N)cc2n1

ion formed	atom	deprotonation enthalpy (kcal/mol)
N#Cc1ccc2ccc([NH-])cc2n1	N	346.3

### N#Cc1ccc2ccc(O)cc2n1

ion formed	atom	deprotonation enthalpy (kcal/mol)
N#Cc1ccc2ccc([O-])cc2n1	O	330.7

### N#Cc1ccc2ccc(O)nc2c1

ion formed	atom	deprotonation enthalpy (kcal/mol)
N#Cc1ccc2ccc([O-])nc2c1	O	332.5

### N#Cc1ccc2ccc(S)cc2n1

ion formed	atom	deprotonation enthalpy (kcal/mol)
N#Cc1ccc2ccc([S-])cc2n1	S	325.3